Bond strengths, calculated (isolated molecules, 298.15 K, machine-learned potential, ±2 kJ/mol):

CC(=O)SC[Si](C)(C)C:

bond: radicals formed, bond dissociation enthalpy (kJ/mol)
C-S: C[C]=O + C[Si](C)(C)C[S], 306
C-S: CC(=O)[S] + [CH2][Si](C)(C)C, 322
C-C: [CH3] + C[Si](C)(C)CS[C]=O, 351
C-Si: [CH2]SC(C)=O + C[Si](C)C, 363
C-H: CC(=O)S[CH][Si](C)(C)C + [H], 382
C-Si: CC(=O)SC[Si](C)C + [CH3], 387
C-H: [CH2]C(=O)SC[Si](C)(C)C + [H], 406
C-H: [CH2][Si](C)(C)CSC(C)=O + [H], 423

CC(=O)SCc1ccc(C#N)cc1:

C-S: CC(=O)[S] + [CH2]c1ccc(C#N)cc1, 272
C-S: C[C]=O + N#Cc1ccc(C[S])cc1, 321
C-H: CC(=O)S[CH]c1ccc(C#N)cc1 + [H], 354
C-C: [CH3] + N#Cc1ccc(CS[C]=O)cc1, 354
C-H: [CH2]C(=O)SCc1ccc(C#N)cc1 + [H], 406
C-C: [CH2]SC(C)=O + N#Cc1cc[c]cc1, 410
C-H: CC(=O)SCc1[c]cc(C#N)cc1 + [H], 474
C-H: CC(=O)SCc1c[c]c(C#N)cc1 + [H], 479
C-C: CC(=O)SCc1cc[c]cc1 + [C]#N, 561

CC(=O)SCc1ccc(Cl)cc1:

C-S: CC(=O)[S] + [CH2]c1ccc(Cl)cc1, 274
C-S: C[C]=O + [S]Cc1ccc(Cl)cc1, 321
C-C: [CH3] + O=[C]SCc1ccc(Cl)cc1, 353
C-H: CC(=O)S[CH]c1ccc(Cl)cc1 + [H], 356
C-H: [CH2]C(=O)SCc1ccc(Cl)cc1 + [H], 406
C-Cl: CC(=O)SCc1cc[c]cc1 + [Cl], 407
C-C: [CH2]SC(C)=O + Clc1cc[c]cc1, 410
C-H: CC(=O)SCc1[c]cc(Cl)cc1 + [H], 472
C-H: CC(=O)SCc1c[c]c(Cl)cc1 + [H], 479

CC(=O)SCc1ccc([N+](=O)[O-])cc1:

C-S: CC(=O)[S] + [CH2]c1ccc([N+](=O)[O-])cc1, 272
C-N: CC(=O)SCc1cc[c]cc1 + O=[N+][O-], 310
C-S: C[C]=O + O=[N+]([O-])c1ccc(C[S])cc1, 322
C-H: CC(=O)S[CH]c1ccc([N+](=O)[O-])cc1 + [H], 353
C-C: [CH3] + O=[C]SCc1ccc([N+](=O)[O-])cc1, 355
C-H: [CH2]C(=O)SCc1ccc([N+](=O)[O-])cc1 + [H], 407
C-C: [CH2]SC(C)=O + O=[N+]([O-])c1cc[c]cc1, 411
C-H: CC(=O)SCc1[c]cc([N+](=O)[O-])cc1 + [H], 475
C-H: CC(=O)SCc1c[c]c([N+](=O)[O-])cc1 + [H], 483

CC(=O)SCc1ccco1:

C-S: CC(=O)[S] + [CH2]c1ccco1, 260
C-S: C[C]=O + [S]Cc1ccco1, 321
C-H: CC(=O)S[CH]c1ccco1 + [H], 351
C-C: [CH3] + O=[C]SCc1ccco1, 352
C-H: [CH2]C(=O)SCc1ccco1 + [H], 406
C-C: [CH2]SC(C)=O + [c]1ccco1, 444
C-H: CC(=O)SCc1c[c]co1 + [H], 501
C-H: CC(=O)SCc1cc[c]o1 + [H], 501
C-H: CC(=O)SCc1[c]cco1 + [H], 506

CC(=O)SCc1cccs1:

C-S: CC(=O)[S] + [CH2]c1cccs1, 262
C-S: C[C]=O + [S]Cc1cccs1, 322
C-H: CC(=O)S[CH]c1cccs1 + [H], 348
C-C: [CH3] + O=[C]SCc1cccs1, 352
C-H: [CH2]C(=O)SCc1cccs1 + [H], 406
C-C: [CH2]SC(C)=O + [c]1cccs1, 427
C-H: CC(=O)SCc1c[c]cs1 + [H], 483
C-H: CC(=O)SCc1[c]ccs1 + [H], 488
C-H: CC(=O)SCc1cc[c]s1 + [H], 492

CC(C)CC(=O)SCS:

C-S: [CH2]SC(=O)CC(C)C + [SH], 287
C-S: CC(C)CC(=O)[S] + [CH2]S, 298
C-S: CC(C)C[C]=O + [S]CS, 319
C-C: C[CH]C + [CH2]C(=O)SCS, 351
C-C: [CH2]C(C)C + O=[C]SCS, 355
S-H: CC(C)CC(=O)SC[S] + [H], 368
C-C: [CH3] + C[CH]CC(=O)SCS, 372
C-H: CC(C)CC(=O)S[CH]S + [H], 385
C-H: CC(C)[CH]C(=O)SCS + [H], 389
C-H: C[C](C)CC(=O)SCS + [H], 408
C-H: [CH2]C(C)CC(=O)SCS + [H], 426

CC(C)CC(=O)SCc1ccccc1:

C-S: CC(C)CC(=O)[S] + [CH2]c1ccccc1, 276
C-S: CC(C)C[C]=O + [S]Cc1ccccc1, 322
C-C: C[CH]C + [CH2]C(=O)SCc1ccccc1, 350
C-C: [CH2]C(C)C + O=[C]SCc1ccccc1, 352
C-H: CC(C)CC(=O)S[CH]c1ccccc1 + [H], 356
C-C: [CH3] + C[CH]CC(=O)SCc1ccccc1, 370
C-H: CC(C)[CH]C(=O)SCc1ccccc1 + [H], 390
C-H: C[C](C)CC(=O)SCc1ccccc1 + [H], 402
C-C: [CH2]SC(=O)CC(C)C + [c]1ccccc1, 407
C-H: [CH2]C(C)CC(=O)SCc1ccccc1 + [H], 429
C-H: CC(C)CC(=O)SCc1[c]cccc1 + [H], 470
C-H: CC(C)CC(=O)SCc1c[c]ccc1 + [H], 471
C-H: CC(C)CC(=O)SCc1cc[c]cc1 + [H], 472